# Conformers of CO[C@](O)(Cc1ccc(C)cc1)C1CC1 (calculated, isolated molecules, atoms numbered as in the SMILES, hydrogens last, ±0.1 kcal/mol)

conformer	shape	energy above the lowest (kcal/mol)
1	C1-O2-C3-O4 -61°; O2-C3-O4-H19 -69°; O2-C3-C5-C6 68°; C3-C5-C6-C7 -82°; O2-C3-C13-C14 -165°	0.00
2	C1-O2-C3-O4 -60°; O2-C3-O4-H19 -70°; O2-C3-C5-C6 68°; C3-C5-C6-C7 97°; O2-C3-C13-C14 -95°	0.03
3	C1-O2-C3-O4 -67°; O2-C3-O4-H19 -62°; O2-C3-C5-C6 -70°; C3-C5-C6-C7 -102°; O2-C3-C13-C14 -96°	1.04
4	C1-O2-C3-O4 61°; O2-C3-O4-H19 73°; O2-C3-C5-C6 -167°; C3-C5-C6-C7 102°; O2-C3-C13-C14 -34°	1.22
5	C1-O2-C3-O4 53°; O2-C3-O4-H19 72°; O2-C3-C5-C6 -65°; C3-C5-C6-C7 -104°; O2-C3-C13-C14 31°	1.73